## Conformers (computed, gas phase, atoms numbered as in the SMILES, hydrogens last, ±0.4 kJ/mol)

### O=C1OC[C@@H](c2cccs2)[C@H]1[N+](=O)[O-]

conformer,shape,relative energy (kJ/mol)
1,C4-C5-C6-C7 41°; C5-C11-N12-O13 69°,0.00
2,C4-C5-C6-C7 163°; C5-C11-N12-O13 61°,5.95
3,C4-C5-C6-C7 -149°; C5-C11-N12-O13 89°,12.66

### O=C1OC[C@@H](c2ccncc2)[C@H]1Cl

conformer,shape,relative energy (kJ/mol)
1,C4-C5-C6-C7 -13°,0.00
2,C4-C5-C6-C7 35°,1.14

### O=C1OC[C@@H](c2ccncc2)[C@@H]1c1ccccc1

conformer,shape,relative energy (kJ/mol)
1,C4-C5-C6-C7 -130°; C5-C12-C13-C14 94°,0.00
2,C4-C5-C6-C7 116°; C5-C12-C13-C14 -1°,4.72
3,C4-C5-C6-C7 40°; C5-C12-C13-C14 90°,5.15
4,C4-C5-C6-C7 105°; C5-C12-C13-C14 118°,5.54
5,C4-C5-C6-C7 43°; C5-C12-C13-C14 -49°,8.82

### O=C1OC[C@@H](c2ccncc2)[C@H]1c1ccccc1

conformer,shape,relative energy (kJ/mol)
1,C4-C5-C6-C7 -154°; C5-C12-C13-C14 89°,0.00
2,C4-C5-C6-C7 -138°; C5-C12-C13-C14 88°,1.63
3,C4-C5-C6-C7 82°; C5-C12-C13-C14 158°,8.56

### O=C1OCC[C@@H]1B(O)O

conformer,shape,relative energy (kJ/mol)
1,C5-C6-B7-O8 -143°; C6-B7-O8-H15 4°; C6-B7-O9-H16 179°; hydrogen bond O8-H···O1 1.95 Å,0.00
2,C5-C6-B7-O8 -156°; C6-B7-O8-H15 5°; C6-B7-O9-H16 178°; hydrogen bond O8-H···O1 2.12 Å,4.79
3,C5-C6-B7-O8 -144°; C6-B7-O8-H15 4°; C6-B7-O9-H16 -1°; hydrogen bond O8-H···O1 1.95 Å,15.12

### O=C1OCC[C@@H]1C(F)F

conformer,shape,relative energy (kJ/mol)
1,C5-C6-C7-F8 68°,0.00
2,C5-C6-C7-F8 -51°,0.69
3,C5-C6-C7-F8 166°,7.97
4,C5-C6-C7-F8 -178°,12.05
5,C5-C6-C7-F8 -65°,14.93